## Calculated reaction energies (isolated molecules, 298.15 K, machine-learned potential, ±0.5 kcal/mol)

{"reaction": "SC1CCC(CCl)CC1 + Cl = CC1CCC(S)CC1 + ClCl", "type": "reverse of the chlorination of a saturated carbon", "heat_of_reaction_kcal_per_mol": 28.6, "gibbs_energy_of_reaction_kcal_per_mol": 28.2}
{"reaction": "CC1(Cl)CCC(S)CC1 + Cl = CC1CCC(S)CC1 + ClCl", "type": "reverse of the chlorination of a saturated carbon", "heat_of_reaction_kcal_per_mol": 33.9, "gibbs_energy_of_reaction_kcal_per_mol": 32.9}
{"reaction": "CC(Br)NC(=O)CCl + Cl = CC(=O)NC(C)Br + ClCl", "type": "reverse of the chlorination of a saturated carbon", "heat_of_reaction_kcal_per_mol": 26.4, "gibbs_energy_of_reaction_kcal_per_mol": 25.3}
{"reaction": "CC(=O)NC(C)Cl + Br = CC(=O)NC(C)Br + Cl", "type": "reverse of the exchange of bromine for chlorine", "heat_of_reaction_kcal_per_mol": -1.9, "gibbs_energy_of_reaction_kcal_per_mol": -1.8}
{"reaction": "C=CNC(C)=O + Br = CC(=O)NC(C)Br", "type": "reverse of the loss of hydrogen bromide", "heat_of_reaction_kcal_per_mol": -16.8, "gibbs_energy_of_reaction_kcal_per_mol": -6.3}
{"reaction": "CC(=O)O + CC(N)Br = CC(=O)NC(C)Br + O", "type": "reverse of the hydrolysis of the C(=O)-N bond", "heat_of_reaction_kcal_per_mol": -1.1, "gibbs_energy_of_reaction_kcal_per_mol": -0.1}
{"reaction": "CCC + NC=O = CCC(N)=O + C", "type": "reverse of the exchange of groups with methane", "heat_of_reaction_kcal_per_mol": -8.6, "gibbs_energy_of_reaction_kcal_per_mol": -7.7}
{"reaction": "CCC(=O)O + N = CCC(N)=O + O", "type": "reverse of the hydrolysis of the C(=O)-N bond", "heat_of_reaction_kcal_per_mol": -0.1, "gibbs_energy_of_reaction_kcal_per_mol": -0.8}
{"reaction": "NC(=O)CCCl + Cl = CCC(N)=O + ClCl", "type": "reverse of the chlorination of a saturated carbon", "heat_of_reaction_kcal_per_mol": 28.2, "gibbs_energy_of_reaction_kcal_per_mol": 27.0}
{"reaction": "CC(Cl)C(N)=O + Cl = CCC(N)=O + ClCl", "type": "reverse of the chlorination of a saturated carbon", "heat_of_reaction_kcal_per_mol": 29.8, "gibbs_energy_of_reaction_kcal_per_mol": 28.3}
{"reaction": "CNC(=O)CCC(C)CN + O = CC(CN)CCC(=O)O + CN", "type": "reverse of the condensation of the acid with methylamine", "heat_of_reaction_kcal_per_mol": 6.8, "gibbs_energy_of_reaction_kcal_per_mol": 6.8}
{"reaction": "CC(CN)CC(Cl)C(=O)O + Cl = CC(CN)CCC(=O)O + ClCl", "type": "reverse of the chlorination of a saturated carbon", "heat_of_reaction_kcal_per_mol": 26.5, "gibbs_energy_of_reaction_kcal_per_mol": 26.6}
{"reaction": "CCCCC(=O)O + CCN = CC(CN)CCC(=O)O + C", "type": "reverse of the exchange of groups with methane", "heat_of_reaction_kcal_per_mol": -4.4, "gibbs_energy_of_reaction_kcal_per_mol": -0.6}
{"reaction": "CC + NCCCCC(=O)O = CC(CN)CCC(=O)O + C", "type": "reverse of the exchange of groups with methane", "heat_of_reaction_kcal_per_mol": -4.3, "gibbs_energy_of_reaction_kcal_per_mol": -3.3}